**Enthalpies of isomers, calculated (gas phase, 298.15 K)**

C10H14N2O2 (±0.01 eV):

| isomer | relative enthalpy (eV) |
| --- | --- |
| N#C[C@H]1CC[C@H]2CC[C@H](C(=O)O)[C@H]2N1 | 0.072 |
| N#C[C@H]1CC[C@H]2CC[C@H](C(=O)O)[C@@H]2N1 | 0.034 |
| N#C[C@H]1CC[C@H]2CC[C@@H](C(=O)O)[C@H]2N1 | 0.030 |
| N#C[C@H]1CC[C@H]2CC[C@@H](C(=O)O)[C@@H]2N1 | 0.000 |

C5H11F2OP (±0.018 eV):

| isomer | relative enthalpy (eV) |
| --- | --- |
| CP(C)COCC(F)F | 0.536 |
| CP(C)[C@H](O)CC(F)F | 0.000 |

C12H11NO2 (±0.03 eV):

| isomer | relative enthalpy (eV) |
| --- | --- |
| CC#CC/C=C/c1ccc([N+](=O)[O-])cc1 | 4.261 |
| CC(=O)OC/C=C/c1ccc(C#N)cc1 | 0.000 |

C19H30O5 (±0.04 eV):

| isomer | relative enthalpy (eV) |
| --- | --- |
| COCCO[C@]1(O)C[C@H]1C#C[C@@]1(OC(C)(C)C)CCC[C@H]1C(C)=O | 2.587 |
| CO[C@H]1CC[C@H](C(=O)O[C@@H]2CCCCCO2)[C@H](C(=O)C2CCC2)C1 | 0.000 |

C12H14S (±0.01 eV):

| isomer | relative enthalpy (eV) |
| --- | --- |
| c1ccc2c(c1)C[C@H]1SCCC[C@@H]21 | 0.006 |
| c1ccc2c(c1)C[C@H]1SCCC[C@H]21 | 0.000 |

C5H9NO2 (±0.008 eV):

| isomer | relative enthalpy (eV) |
| --- | --- |
| CC/C=C(/C)[N+](=O)[O-] | 0.079 |
| CC/C=C(\C)[N+](=O)[O-] | 0.000 |

C5H6F2O2 (±0.008 eV):

| isomer | relative enthalpy (eV) |
| --- | --- |
| O=C(/C=C/O)CC(F)F | 0.347 |
| O=C(/C=C\O)CC(F)F | 0.000 |

C21H27NO (±0.014 eV):

| isomer | relative enthalpy (eV) |
| --- | --- |
| c1cc2cc(OC[C@H]3CC[C@@H]4CCCCC[C@@H]4C3)ccc2cn1 | 0.164 |
| c1cc2cc(OC[C@H]3CC[C@H]4CCCCC[C@@H]4C3)ccc2cn1 | 0.139 |
| c1cc2cc(OC[C@H]3CC[C@H]4CCCCC[C@H]4C3)ccc2cn1 | 0.032 |
| c1cc2cc(OC[C@H]3CC[C@@H]4CCCCC[C@H]4C3)ccc2cn1 | 0.000 |